# Tautomeric equilibria (calculated, gas phase, 298.15 K, ±0.5 kcal/mol)

| tautomer A | tautomer B | ΔH (A to B) (kcal/mol) | ΔG (A to B) (kcal/mol) |
| --- | --- | --- | --- |
| C=C(C)CC(OC(=C)O)c1ccco1 | C=C(C)CC(OC(C)=O)c1ccco1 | -27.0 | -27.6 |
| C=CC(C=C(O)OC)OC(=C)O | C=CC(CC(=O)OC)OC(C)=O | -52.4 | -53.1 |
| C=CC(C=C(O)OC)OC(C)=O | C=CC(CC(=O)OC)OC(C)=O | -20.9 | -21.2 |
| C=CC(CC(=O)OC)OC(=C)O | C=CC(CC(=O)OC)OC(C)=O | -25.7 | -26.8 |
| C=CC(C=C(C)O)OC(C)=O | C=CC(CC(C)=O)OC(C)=O | -5.8 | -6.7 |
| C=CC(C=C(C)O)OC(=C)O | C=CC(CC(C)=O)OC(C)=O | -35.3 | -36.3 |
| C=CC(CC(C)=O)OC(=C)O | C=CC(CC(C)=O)OC(C)=O | -24.4 | -25.4 |
| C=CC(CC(=C)O)OC(C)=O | C=CC(CC(C)=O)OC(C)=O | -11.1 | -11.8 |
| C=CC(Cc1cccs1)OC(=C)O | C=CC(Cc1cccs1)OC(C)=O | -26.4 | -27.1 |
| C=CCC(C#N)OC(=C)O | C=CCC(C#N)OC(C)=O | -26.5 | -26.8 |
| C=CCC(C)OC(=C)O | C=CCC(C)OC(C)=O | -26.6 | -27.2 |